Tautomers, computed (gas phase, 298.15 K, ±1 kJ/mol)

tautomer A: tautomer B | ΔH (A to B) (kJ/mol) | ΔG (A to B) (kJ/mol)
OC1=C(CF)C1: OC1=CC1CF | -8 | -6
O=C1CC1CF: OC1=CC1CF | 86 | 84
OC1=CC1S: OC1C=C1S | -20 | -19
O=C1CC1S: OC1C=C1S | 62 | 62
OC1CC1=S: OC1C=C1S | 25 | 24
OC1=C(S)C1: OC1C=C1S | -22 | -21
C#CC1=CC(=C(O)O)C1: C#CC1=CC(C(=O)O)C1 | -100 | -97